Cube of single atoms of C and N, C13N6, computed

Start (Å):
C (0.04, -0.00, -0.07); N (1.33, -0.06, -0.13); N (2.55, -0.02, 0.02); C (2.68, 1.06, -0.11); C (2.74, 2.50, 0.06); C (1.74, 2.78, 0.05); C (0.38, 2.72, 0.06); C (-0.06, 1.86, 0.04); C (-0.05, -0.01, 1.93); C (1.82, -0.04, 2.71); C (2.77, 0.44, 2.63); N (2.68, 1.68, 2.63); C (2.35, 2.56, 2.65); N (1.23, 2.57, 2.61); N (0.05, 2.53, 2.72); C (0.01, 1.25, 2.64); C (2.70, -0.01, 1.33); C (2.71, 2.61, 1.29); N (0.05, 2.74, 1.32)

Relaxed: C13N6
Energy released: 1503 kcal/mol, ±2%

Relaxed positions (Å):
C (1.59, -2.52, -0.98); N (1.80, -1.43, -0.57); N (2.04, -0.22, -0.03); C (1.74, 0.87, -0.76); C (1.87, 2.09, -0.05); C (1.07, 3.16, 0.16); C (-0.12, 3.84, -0.14); C (-1.51, 4.12, -0.16); C (1.25, -0.36, 3.52); C (2.27, -0.57, 2.56); C (3.16, 0.51, 2.27); N (3.07, 1.61, 2.89); C (2.26, 2.63, 2.50); N (1.30, 3.07, 3.46); N (0.77, 2.11, 4.14); C (1.12, 0.85, 3.87); C (2.65, -0.34, 1.25); C (1.98, 2.83, 1.19); N (-0.55, 4.90, -0.76)

* * *

Fish of single atoms of S and Zn, Zn7S8

Start (Å):
S (6.77, -0.05, -0.05); Zn (4.67, 1.11, -0.10); S (2.50, 2.16, -0.03); Zn (0.35, 3.15, 0.04); S (-1.49, 2.14, 0.09); Zn (-3.19, 0.61, -0.01); S (-5.17, -0.95, 0.03); Zn (-6.82, -2.32, 0.05); S (-6.83, 0.02, -0.14); Zn (-6.84, 2.38, 0.14); S (-5.14, 1.06, 0.05); Zn (-1.45, -2.12, -0.00); S (0.35, -3.24, -0.01); Zn (2.44, -2.17, -0.06); S (4.61, -1.05, -0.03)

Relaxed: Zn7S8
Energy released: 379 kcal/mol, ±2%

Heated to 2200 K, 1.5 ps at each temperature: Zn6S8 and Zn

* * *

Spiral of single atoms of B and N, B11N17

Start (Å):
B (-1.57, -0.03, 0.01); B (-1.21, -1.55, 0.01); N (0.14, -2.26, 0.00); N (1.69, -1.96, 0.09); B (2.74, -0.84, 0.02); B (2.99, 0.64, -0.01); N (2.57, 2.06, 0.17); B (1.44, 3.24, -0.00); B (0.02, 3.73, -0.06); N (-1.60, 3.67, -0.03); N (-2.93, 3.14, -0.01); N (-3.88, 1.74, -0.04); N (-4.43, 0.27, -0.08); N (-4.44, -1.25, 0.05); N (-4.09, -2.76, 0.07); B (-2.97, -4.01, 0.08); N (-1.69, -4.73, -0.07); B (-0.20, -5.21, 0.05); N (1.38, -5.27, 0.09); B (2.81, -4.80, -0.07); N (4.02, -3.87, 0.09); N (5.06, -2.70, -0.11); N (5.78, -1.27, -0.08); N (6.04, 0.25, -0.12); N (6.05, 1.86, -0.05); N (5.25, 3.27, 0.05); B (4.50, 4.50, 0.10); B (3.43, 5.78, 0.04)

Relaxed: B11N17
Energy released: 1089 kcal/mol, ±2%

Heated to 2200 K, 1.5 ps at each temperature: B8N5, B3N2 and 5 N2 (nitrogen)